**Computed bond dissociation enthalpies (isolated molecules, 298.15 K, some bonds left out, machine-learned potential, ±0.02 eV)**

**C#CCCc1cccc(C(C)C)c1**

bond: radicals formed | bond dissociation enthalpy (eV)
- C-H: [C]#CCCc1cccc(C(C)C)c1 + [H] | 5.775
- C-C: [C]#C + [CH2]Cc1cccc(C(C)C)c1 | 5.450
- C-H: C#CCCc1[c]ccc(C(C)C)c1 + [H] | 4.883
- C-H: C#CCCc1c[c]cc(C(C)C)c1 + [H] | 4.871
- C-H: C#CCCc1cc[c]c(C(C)C)c1 + [H] | 4.868
- C-H: C#CCCc1[c]c(C(C)C)ccc1 + [H] | 4.850
- C-C: C#CC[CH2] + CC(C)c1c[c]ccc1 | 4.489
- C-H: C#CCCc1cccc(C([CH2])C)c1 + [H] | 4.405
- C-C: C#CCCc1c[c]ccc1 + C[CH]C | 4.368
- C-H: C#C[CH]Cc1cccc(C(C)C)c1 + [H] | 3.874
- C-H: C#CC[CH]c1cccc(C(C)C)c1 + [H] | 3.872
- C-H: C#CCCc1cccc([C](C)C)c1 + [H] | 3.777
- C-C: C#CCCc1cccc([CH]C)c1 + [CH3] | 3.320
- C-C: C#C[CH2] + [CH2]c1cccc(C(C)C)c1 | 2.889

**COC(=O)c1cc(-c2ccco2)no1**

- C-C: COC(=O)c1c[c]no1 + [c]1ccco1 | 5.714
- C-H: COC(=O)c1[c]c(-c2ccco2)no1 + [H] | 5.343
- C-H: COC(=O)c1cc(-c2[c]cco2)no1 + [H] | 5.250
- C-H: COC(=O)c1cc(-c2cc[c]o2)no1 + [H] | 5.218
- C-H: COC(=O)c1cc(-c2c[c]co2)no1 + [H] | 5.215
- C-C: CO[C]=O + [c]1cc(-c2ccco2)no1 | 4.781
- C-O: C[O] + O=[C]c1cc(-c2ccco2)no1 | 4.391
- C-H: [CH2]OC(=O)c1cc(-c2ccco2)no1 + [H] | 4.324
- C-O: [CH3] + [O]C(=O)c1cc(-c2ccco2)no1 | 3.912

**NCc1cccc(C(=O)NCC(N)=O)c1**

- N-H: [NH]C(=O)CNC(=O)c1cccc(CN)c1 + [H] | 4.960
- C-H: NCc1c[c]cc(C(=O)NCC(N)=O)c1 + [H] | 4.894
- C-H: NCc1[c]ccc(C(=O)NCC(N)=O)c1 + [H] | 4.893
- C-H: NCc1cc[c]c(C(=O)NCC(N)=O)c1 + [H] | 4.854
- C-H: NCc1[c]c(C(=O)NCC(N)=O)ccc1 + [H] | 4.825
- N-H: NCc1cccc(C(=O)[N]CC(N)=O)c1 + [H] | 4.658
- C-C: NCc1c[c]ccc1 + NC(=O)CN[C]=O | 4.475
- C-N: NCc1cccc(C(=O)NC[C]=O)c1 + [NH2] | 4.435
- N-H: [NH]Cc1cccc(C(=O)NCC(N)=O)c1 + [H] | 4.336
- C-C: [CH2]N + NC(=O)CNC(=O)c1c[c]ccc1 | 4.175
- C-N: NCc1cccc([C]=O)c1 + [NH]CC(N)=O | 4.171
- C-N: [NH]C(=O)c1cccc(CN)c1 + [CH2]C(N)=O | 4.047
- C-H: NCc1cccc(C(=O)N[CH]C(N)=O)c1 + [H] | 3.691
- C-C: [CH2]NC(=O)c1cccc(CN)c1 + N[C]=O | 3.565
- C-H: N[CH]c1cccc(C(=O)NCC(N)=O)c1 + [H] | 3.498
- C-N: [NH2] + [CH2]c1cccc(C(=O)NCC(N)=O)c1 | 3.211

**CCCS(=O)(=O)NCCN**

- N-H: CCCS(=O)(=O)[N]CCN + [H] | 4.430
- C-H: [CH2]CCS(=O)(=O)NCCN + [H] | 4.416
- C-H: CC[CH]S(=O)(=O)NCCN + [H] | 4.353
- N-H: CCCS(=O)(=O)NCC[NH] + [H] | 4.338
- C-H: C[CH]CS(=O)(=O)NCCN + [H] | 4.227
- C-H: CCCS(=O)(=O)N[CH]CN + [H] | 4.063
- C-C: [CH2]C + [CH2]S(=O)(=O)NCCN | 3.979
- C-H: CCCS(=O)(=O)NC[CH]N + [H] | 3.975
- C-N: CCCS([NH])(=O)=O + [CH2]CN | 3.935
- C-C: [CH3] + [CH2]CS(=O)(=O)NCCN | 3.901
- C-N: [CH2]CNS(=O)(=O)CCC + [NH2] | 3.834
- C-C: [CH2]NS(=O)(=O)CCC + [CH2]N | 3.468
- N-S: CCC[S](=O)=O + [NH]CCN | 3.267
- C-S: [CH2]CC + NCCN[S](=O)=O | 3.223

**COCCCC(=O)O**

- O-H: COCCCC([O])=O + [H] | 4.738
- C-O: COCCC[C]=O + [OH] | 4.733
- C-H: COC[CH]CC(=O)O + [H] | 4.354
- C-H: [CH2]OCCCC(=O)O + [H] | 4.157
- C-H: CO[CH]CCC(=O)O + [H] | 4.124
- C-H: COCC[CH]C(=O)O + [H] | 4.085
- C-C: [CH2]CCOC + O=[C]O | 4.060
- C-C: [CH2]COC + [CH2]C(=O)O | 3.783
- C-C: [CH2]OC + [CH2]CC(=O)O | 3.778
- C-O: C[O] + [CH2]CCC(=O)O | 3.746
- C-O: [CH3] + [O]CCCC(=O)O | 3.608

**CC#CC1CCC1C(N)=O**

- C-C: [C]#CC + NC(=O)C1[CH]CC1 | 5.505
- C-C: [CH3] + [C]#CC1CCC1C(N)=O | 5.431
- N-H: CC#CC1CCC1C([NH])=O + [H] | 4.900
- C-H: CC#CC1C[CH]C1C(N)=O + [H] | 4.423
- C-H: CC#CC1[CH]CC1C(N)=O + [H] | 4.421
- C-N: CC#CC1CCC1[C]=O + [NH2] | 4.317
- C-H: CC#CC1CC[C]1C(N)=O + [H] | 4.102
- C-H: [CH2]C#CC1CCC1C(N)=O + [H] | 3.933
- C-C: CC#CC1[CH]CC1 + N[C]=O | 3.930
- C-H: CC#C[C]1CCC1C(N)=O + [H] | 3.826

**CSc1ccc2ccc(NC(C)=O)cc2n1**

- C-H: CSc1ccc2ccc(NC(C)=O)[c]c2n1 + [H] | 5.000
- C-H: CSc1[c]cc2ccc(NC(C)=O)cc2n1 + [H] | 4.935
- C-H: CSc1ccc2c[c]c(NC(C)=O)cc2n1 + [H] | 4.921
- C-H: CSc1ccc2[c]cc(NC(C)=O)cc2n1 + [H] | 4.895
- C-H: CSc1c[c]c2ccc(NC(C)=O)cc2n1 + [H] | 4.881
- C-N: CSc1ccc2cc[c]cc2n1 + CC([NH])=O | 4.769
- C-H: [CH2]C(=O)Nc1ccc2ccc(SC)nc2c1 + [H] | 4.247
- N-H: CSc1ccc2ccc([N]C(C)=O)cc2n1 + [H] | 4.167
- C-H: [CH2]Sc1ccc2ccc(NC(C)=O)cc2n1 + [H] | 4.100
- C-C: CSc1ccc2ccc(N[C]=O)cc2n1 + [CH3] | 3.814
- C-S: C[S] + CC(=O)Nc1ccc2cc[c]nc2c1 | 3.668
- C-N: CSc1ccc2ccc([NH])cc2n1 + C[C]=O | 3.578
- C-S: [CH3] + CC(=O)Nc1ccc2ccc([S])nc2c1 | 3.255

**CC(=O)OCCc1cccc(C)c1**

- C-H: CC(=O)OCCc1[c]ccc(C)c1 + [H] | 4.895
- C-H: CC(=O)OCCc1cc[c]c(C)c1 + [H] | 4.890
- C-H: CC(=O)OCCc1[c]c(C)ccc1 + [H] | 4.879
- C-H: CC(=O)OCCc1c[c]cc(C)c1 + [H] | 4.876
- C-C: [CH2]COC(C)=O + Cc1c[c]ccc1 | 4.509
- C-C: CC(=O)OCCc1c[c]ccc1 + [CH3] | 4.474
- C-O: C[C]=O + Cc1cccc(CC[O])c1 | 4.342
- C-H: CC(=O)O[CH]Cc1cccc(C)c1 + [H] | 4.285
- C-H: [CH2]C(=O)OCCc1cccc(C)c1 + [H] | 4.271
- C-C: [CH3] + Cc1cccc(CCO[C]=O)c1 | 4.084
- C-O: CC([O])=O + [CH2]Cc1cccc(C)c1 | 3.901
- C-H: [CH2]c1cccc(CCOC(C)=O)c1 + [H] | 3.887
- C-C: [CH2]OC(C)=O + [CH2]c1cccc(C)c1 | 3.375